Calculated positions (Å) and forces (eV/Å, ±0.009), one bond to hydrogen stretched or pressed. Atoms in the order of the SMILES, hydrogens last

molecule	bond	relaxed length (Å)	length (Å)	force on H, away from its neighbour (eV/Å)	energy above the relaxed shape (eV)
C=C[C@@H](CCO)S/C=C\CC(C)=O	C12–H27	1.086	1.412	-4.675	1.028

C=C[C@@H](CCO)S/C=C\CC(C)=O

atom	x (Å)	y (Å)	z (Å)	Fx (eV/Å)	Fy (eV/Å)	Fz (eV/Å)
C1	-4.173	1.611	-0.638	0.013	-0.035	0.017
C2	-3.572	0.478	-0.272	-0.020	0.053	-0.022
C3	-2.129	0.137	-0.491	0.020	-0.023	0.005
C4	-1.352	1.164	-1.305	-0.018	-0.003	-0.016
C5	0.114	0.827	-1.478	0.018	-0.010	0.029
O6	0.242	-0.456	-2.061	0.001	-0.012	-0.012
S7	-1.373	-0.165	1.159	-0.003	-0.009	-0.003
C8	-0.510	-1.658	0.818	0.010	0.048	0.019
C9	0.772	-1.891	1.107	0.028	-0.041	-0.026
C10	1.740	-0.898	1.653	0.045	0.033	0.094
C11	2.856	-0.587	0.672	0.219	0.097	-0.408
C12	4.081	0.072	1.242	2.209	1.336	-2.859
O13	2.758	-0.839	-0.512	-0.081	-0.038	0.058
H14	-3.647	2.405	-1.147	0.008	0.007	-0.006
H15	-5.223	1.763	-0.438	0.000	-0.001	0.001
H16	-4.147	-0.283	0.242	-0.011	-0.015	0.008
H17	-2.065	-0.828	-0.997	-0.001	0.010	0.005
H18	-1.823	1.237	-2.288	0.007	0.001	0.004
H19	-1.423	2.145	-0.831	-0.003	0.011	0.003
H20	0.584	1.585	-2.111	0.005	0.006	-0.005
H21	0.607	0.854	-0.503	-0.011	0.001	-0.014
H22	1.058	-0.842	-1.721	-0.006	0.009	0.001
H23	-1.107	-2.440	0.366	-0.011	-0.023	-0.009
H24	1.164	-2.875	0.878	-0.001	0.011	0.002
H25	1.240	0.050	1.872	-0.009	0.016	0.000
H26	2.186	-1.233	2.593	-0.015	-0.009	0.005
H27	4.903	0.555	0.201	-2.715	-1.606	3.450
H28	4.634	-0.658	1.834	0.189	0.046	-0.168
H29	3.800	0.883	1.913	0.133	0.135	-0.157